Enthalpies of isomers (computed, isolated molecules, 298.15 K, ±0.2 kcal/mol)

C8H7NO3S:

isomer	enthalpy above the lowest of these (kcal/mol)
O=C[C@H](/C=C/c1cccs1)[N+](=O)[O-]	0.0
O=C[C@H](/C=C\c1cccs1)[N+](=O)[O-]	1.0

C6H9NO3S:

isomer	enthalpy above the lowest of these (kcal/mol)
CS[C@H]1C[C@H](C(N)=O)OC1=O	0.0
CS[C@H]1C[C@@H](C(N)=O)OC1=O	1.4

C9H16O2S:

isomer	enthalpy above the lowest of these (kcal/mol)
C=C(CO/C=C/C(C)C)[S@](C)=O	0.0
C=C(CO/C=C\C(C)C)[S@](C)=O	1.0

C11H12N2O:

isomer	enthalpy above the lowest of these (kcal/mol)
C=C[C@H]1NC(=O)[C@@H]1c1ccc(N)cc1	0.0
C=C[C@H]1NC(=O)[C@H]1c1ccc(N)cc1	0.2